Molecules in contact (calculated, gas phase, best geometry found, against the relaxed molecules far apart, from a machine-learned potential, ±0.1 kcal/mol)

pair	energy gained on contact (kcal/mol)
N#CNC(N)=O with ethanol, CCO	11.8

18
N#CNC(N)=O and CCO, energy gained on contact 11.8 kcal/mol
N 0.5121 -2.1500 -3.1656
C 0.3047 -1.3304 -2.3700
N -0.0149 -0.3946 -1.4760
C -1.3238 0.0512 -1.2843
N -2.2566 -0.5399 -2.0573
O -1.5637 0.9104 -0.4550
H 0.6875 0.0448 -0.8736
H -2.0193 -1.1989 -2.7756
H -3.1941 -0.1960 -1.9832
C 0.7335 -0.1890 2.3330
C 1.4620 1.0078 1.7584
O 1.0766 1.2776 0.4136
H 1.0578 -0.3754 3.3564
H 0.9331 -1.0816 1.7417
H -0.3426 -0.0167 2.3422
H 2.5348 0.8307 1.7290
H 1.2892 1.8935 2.3731
H 0.1240 1.4567 0.3934